# Computed proton affinities of CCCNC(=O)COC (isolated molecules, 298.15 K, from a machine-learned potential, ±0.5 kcal/mol)

{"ion_formed": "CCCNC(=[OH+])COC", "atom": "O", "proton_affinity_kcal_per_mol": 217.3}